## Calculated reaction thermochemistry (gas phase, 298.15 K, ±5 kJ/mol)

reaction	heat of reaction (kJ/mol)	ΔG (kJ/mol)
O=C(OCO)C1CCNCC1N(C(=O)CC(F)F)C(F)(F)F + water, O → O=C(O)C1CCNCC1N(C(=O)CC(F)F)C(F)(F)F + OCO	1.9	-2.9
O=C(OCO)C1CCNCC1N(C(=O)CC(F)F)C(F)(F)F + methane, C → CCC(F)F + O=CN(C1CNCCC1C(=O)OCO)C(F)(F)F	13.6	3.7